Calculated electron affinities of radicals (gas phase, 298.15 K, machine-learned potential, ±2 kJ/mol)

{"radical": "CN(C)c1cc([NH])cc([N+](=O)[O-])c1", "anion": "CN(C)c1cc([NH-])cc([N+](=O)[O-])c1", "electron_affinity_kj_per_mol": 215}